# Isomers of C6H5F3O3, calculated (isolated molecules, 298.15 K, ±2 kJ/mol)

{"isomer": "CC(=O)O[C@H]1C=C1OC(F)(F)F", "delta_h_relative_to_the_lowest_isomer_listed_kj_per_mol": 229}
{"isomer": "C#C[C@H](O)C(=O)OCC(F)(F)F", "delta_h_relative_to_the_lowest_isomer_listed_kj_per_mol": 185}
{"isomer": "O=C(CC(=O)C(F)(F)F)[C@H]1CO1", "delta_h_relative_to_the_lowest_isomer_listed_kj_per_mol": 178}
{"isomer": "O=C(O)CC1=C[C@H]1OC(F)(F)F", "delta_h_relative_to_the_lowest_isomer_listed_kj_per_mol": 163}
{"isomer": "O=CCC(=O)/C=C/OC(F)(F)F", "delta_h_relative_to_the_lowest_isomer_listed_kj_per_mol": 104}
{"isomer": "CC(=O)OCC(=C=O)C(F)(F)F", "delta_h_relative_to_the_lowest_isomer_listed_kj_per_mol": 54}
{"isomer": "O=C[C@H](/C=C\\C(=O)O)C(F)(F)F", "delta_h_relative_to_the_lowest_isomer_listed_kj_per_mol": 30}
{"isomer": "O=C[C@H]1C[C@H](C(F)(F)F)OC1=O", "delta_h_relative_to_the_lowest_isomer_listed_kj_per_mol": 0}